Computed reaction thermochemistry (gas phase, 298.15 K, ±0.04 eV)

reaction,ΔH (eV),Gibbs energy of reaction (eV)
O=S(=O)(c1nnno1)c1ccccc1SCSCCl + hydrogen chloride (Cl) -> CSCSc1ccccc1S(=O)(=O)c1nnno1 + chlorine (ClCl),1.150,1.098
CSCSc1cc([N+](=O)[O-])ccc1S(=O)(=O)c1nnno1 + water (O) -> CSCSc1ccccc1S(=O)(=O)c1nnno1 + nitric acid (O[N+](=O)[O-]),1.130,1.063
CS(=O)CSc1ccccc1S(=O)(=O)c1nnno1 + water (O) -> CSCSc1ccccc1S(=O)(=O)c1nnno1 + hydrogen peroxide (OO),2.236,2.155
CSCSc1cccc([N+](=O)[O-])c1S(=O)(=O)c1nnno1 + water (O) -> CSCSc1ccccc1S(=O)(=O)c1nnno1 + nitric acid (O[N+](=O)[O-]),0.689,0.614
CS(=O)(=O)c1cccc([N+](=O)[O-])c1NC1CCNCC1 + water (O) -> CS(=O)(=O)c1ccccc1NC1CCNCC1 + nitric acid (O[N+](=O)[O-]),1.011,0.931
O=S(=O)(CCl)c1ccccc1NC1CCNCC1 + hydrogen chloride (Cl) -> CS(=O)(=O)c1ccccc1NC1CCNCC1 + chlorine (ClCl),0.990,0.949
CS(=O)(=O)c1ccc([N+](=O)[O-])cc1NC1CCNCC1 + water (O) -> CS(=O)(=O)c1ccccc1NC1CCNCC1 + nitric acid (O[N+](=O)[O-]),1.125,1.061
CS(=O)(=O)c1ccccc1NC1(Cl)CCNCC1 + hydrogen chloride (Cl) -> CS(=O)(=O)c1ccccc1NC1CCNCC1 + chlorine (ClCl),1.418,1.361
CCSSCc1ccc(C(F)(F)F)cc1[N+](=O)[O-] + water (O) -> CCSSCc1ccc(C(F)(F)F)cc1 + nitric acid (O[N+](=O)[O-]),1.110,1.034
CCS + FC(F)(F)c1ccc(CS)cc1 -> CCSSCc1ccc(C(F)(F)F)cc1 + hydrogen ([H][H]),0.079,0.293
CCSSCc1ccc(C(F)(F)F)c(Cl)c1 + hydrogen chloride (Cl) -> CCSSCc1ccc(C(F)(F)F)cc1 + chlorine (ClCl),1.133,1.098
FC(F)(F)c1ccc(CSSCCCl)cc1 + hydrogen chloride (Cl) -> CCSSCc1ccc(C(F)(F)F)cc1 + chlorine (ClCl),1.180,1.128
ethylacetylene (C#CCC) + C#Cc1cccc(C=O)c1 -> C#CCC(=O)c1cccc(C#C)c1 + methane (C),-0.275,-0.174
C#Cc1cccc(C(=O)C(Cl)C#C)c1 + hydrogen chloride (Cl) -> C#CCC(=O)c1cccc(C#C)c1 + chlorine (ClCl),1.015,0.984
C#CCC(O)(C#N)c1cccc(C#C)c1 -> C#CCC(=O)c1cccc(C#C)c1 + hydrogen cyanide (C#N),0.409,-0.085
C#CCC(O)(OC)c1cccc(C#C)c1 -> C#CCC(=O)c1cccc(C#C)c1 + methanol (CO),0.446,-0.124